**Electron affinities of radicals, calculated (isolated molecules, 298.15 K, machine-learned potential, ±0.5 kcal/mol)**

| radical | anion | electron affinity (kcal/mol) |
| --- | --- | --- |
| NC(=O)[CH]OCC1CCC1 | NC(=O)[CH-]OCC1CCC1 | 26.5 |
| [NH]c1cccc2cc[nH]c12 | [NH-]c1cccc2cc[nH]c12 | 36.6 |
| COC(=C[CH]C(C)=O)C1CC1 | COC(=C[CH-]C(C)=O)C1CC1 | 36.9 |
| N#C[C](Cl)CC1CC1 | N#C[C-](Cl)CC1CC1 | 40.8 |
| [O]Cc1c[nH]c(C2CC2)n1 | [O-]Cc1c[nH]c(C2CC2)n1 | 42.2 |
| [CH2]C(=O)CC=C(OC)C1CC1 | [CH2-]C(=O)CC=C(OC)C1CC1 | 43.8 |
| [CH2]C(=O)OC1CCCC(c2ccccc2)N1 | [CH2-]C(=O)OC1CCCC(c2ccccc2)N1 | 46.1 |
| Nc1cccc2c1[N]C=C2 | Nc1cccc2cc[n-]c12 | 52.8 |
| OCC1=C[N]C(C2CC2)=N1 | OCc1c[n-]c(C2CC2)n1 | 58.8 |
| [NH]C(=O)COCC1CCC1 | [NH-]C(=O)COCC1CCC1 | 71.3 |
| C=C(C=CB([O])O)OC | C=C(C=CB([O-])O)OC | 72.4 |